**Bond dissociation enthalpies, calculated (isolated molecules, 298.15 K, ±1.8 kJ/mol)**

**Sc1ccoc1**

bond	radicals formed	bond dissociation enthalpy (kJ/mol)
C-S	[SH] + [c]1ccoc1	387.5
S-H	[S]c1ccoc1 + [H]	320.9
C-H	Sc1[c]coc1 + [H]	500.2
C-H	Sc1c[c]oc1 + [H]	501.7
C-H	Sc1[c]occ1 + [H]	500.6

**Sc1cocc1S**

bond	radicals formed	bond dissociation enthalpy (kJ/mol)
C-S	[SH] + Sc1[c]coc1	400.7
S-H	[S]c1cocc1S + [H]	322.7
C-H	Sc1[c]occ1S + [H]	504.1

**c1cc(C2CC2)co1**

bond	radicals formed	bond dissociation enthalpy (kJ/mol)
C-C	[c]1ccoc1 + [CH]1CC1	498.9
C-H	[c]1cc(C2CC2)co1 + [H]	500.0
C-H	[c]1cocc1C1CC1 + [H]	500.3
C-H	c1cc([C]2CC2)co1 + [H]	414.8
C-H	[CH]1CC1c1ccoc1 + [H]	453.7
C-H	[c]1occc1C1CC1 + [H]	502.7